## Heats of reaction, calculated (isolated molecules, 298.15 K, ±4 kJ/mol)

reaction	type	reaction enthalpy (kJ/mol)
COCC(C)(CNO)c1cc(S)cc(S(C)(=O)=O)c1 + chlorine, ClCl -> COCC(C)(CNO)c1cc(S)cc(S(=O)(=O)CCl)c1 + hydrogen chloride, Cl	chlorination of a saturated carbon	-99
COCC(C)(CNO)c1cc(S)cc(S(C)(=O)=O)c1 + chlorine, ClCl -> COCC(C)(CNO)c1cc(S(C)(=O)=O)cc(S)c1Cl + hydrogen chloride, Cl	chlorination of the aromatic ring	-100
COCC(C)(CNO)c1cc(S)cc(S(C)(=O)=O)c1 + chlorine, ClCl -> COCC(C)(CNO)c1cc(S)cc(S(C)(=O)=O)c1Cl + hydrogen chloride, Cl	chlorination of the aromatic ring	-90
COCC(C)(CNO)c1cc(S)cc(S(C)(=O)=O)c1 + methane, C -> CCNO + COCC(C)c1cc(S)cc(S(C)(=O)=O)c1	exchange of groups with methane	9
COCC(C)c1cnsn1 + chlorine, ClCl -> COCC(C)(Cl)c1cnsn1 + hydrogen chloride, Cl	chlorination of a saturated carbon	-123
COCC(C)c1cnsn1 + methane, C -> CC(C)c1cnsn1 + dimethyl ether, COC	exchange of groups with methane	27
COCC(C)c1cnsn1 + nitric acid, O[N+](=O)[O-] -> COCC(C)c1nsnc1[N+](=O)[O-] + water, O	nitration of the aromatic ring with nitric acid	-100
COCC(C)c1cnsn1 + chlorine, ClCl -> CC(COCCl)c1cnsn1 + hydrogen chloride, Cl	chlorination of a saturated carbon	-135
COCC(C1CC1)n1cnnc1CC(=O)c1cnno1 + hydrogen, [H][H] -> COCC(C(C)C)n1cnnc1CC(=O)c1cnno1	opening of the three-membered ring with hydrogen	-159
COCC(C1CC1)n1cnnc1CC(=O)c1cnno1 + hydroxylamine, NO -> COCC(C1CC1)n1cnnc1CC(=NO)c1cnno1 + water, O	oxime formation	-48
COCC(C1CC1)n1cnnc1CC(=O)c1cnno1 + methanol, CO -> COCC(C1CC1)n1cnnc1CC(O)(OC)c1cnno1	addition of methanol to the carbonyl group	-54
COCC(C1CC1)n1cnnc1CC(=O)c1cnno1 + methane, C -> CC(C1CC1)n1cnnc1CC(=O)c1cnno1 + dimethyl ether, COC	exchange of groups with methane	24
COCC(CO)OC(=O)n1ccc(C(N)NC(C)=O)c1C(N)=O + chlorine, ClCl -> COCC(CO)OC(=O)n1ccc(C(N)(Cl)NC(C)=O)c1C(N)=O + hydrogen chloride, Cl	chlorination of a saturated carbon	-94
COCC(CO)OC(=O)n1ccc(C(N)NC(C)=O)c1C(N)=O + water, O -> acetic acid, CC(=O)O + COCC(CO)OC(=O)n1ccc(C(N)N)c1C(N)=O	hydrolysis of the C(=O)-N bond	48
COCC(CO)OC(=O)n1ccc(C(N)NC(C)=O)c1C(N)=O + methane, C -> ethanol, CCO + COCCOC(=O)n1ccc(C(N)NC(C)=O)c1C(N)=O	exchange of groups with methane	55